# Effects of one substituent (calculated, gas phase, 298.15 K, from a machine-learned potential, ±0.02 eV)

## Bond dissociation enthalpy

substituent: molecule | product | bond dissociation enthalpy (eV)
bromo: CS(=O)(=O)CCCCCBr | [CH2]CCS(C)(=O)=O + [CH2]CBr | 3.798
mercapto: CS(=O)(=O)CCCCCS | [CH2]CCS(C)(=O)=O + [CH2]CS | 3.832
cyclopropyl: CS(=O)(=O)CCCCCC1CC1 | [CH2]CCS(C)(=O)=O + [CH2]CC1CC1 | 3.860
aminomethyl: CS(=O)(=O)CCCCCCN | [CH2]CCS(C)(=O)=O + [CH2]CCN | 3.864
isopropyl: CC(C)CCCCCS(C)(=O)=O | [CH2]CC(C)C + [CH2]CCS(C)(=O)=O | 3.872
ethyl: CCCCCCCS(C)(=O)=O | [CH2]CCC + [CH2]CCS(C)(=O)=O | 3.875
formyl: CS(=O)(=O)CCCCCC=O | [CH2]CCS(C)(=O)=O + [CH2]CC=O | 3.884
vinyl: C=CCCCCCS(C)(=O)=O | [CH2]CC=C + [CH2]CCS(C)(=O)=O | 3.886
amino: CS(=O)(=O)CCCCCN | [CH2]CCS(C)(=O)=O + [CH2]CN | 3.892
trifluoromethyl: CS(=O)(=O)CCCCCC(F)(F)F | [CH2]CCS(C)(=O)=O + [CH2]CC(F)(F)F | 3.899
hydroxymethyl: CS(=O)(=O)CCCCCCO | [CH2]CCS(C)(=O)=O + [CH2]CCO | 3.906
phenyl: CS(=O)(=O)CCCCCc1ccccc1 | [CH2]CCS(C)(=O)=O + [CH2]Cc1ccccc1 | 3.919
methoxy: COCCCCCS(C)(=O)=O | [CH2]COC + [CH2]CCS(C)(=O)=O | 3.926
ethynyl: C#CCCCCCS(C)(=O)=O | C#CC[CH2] + [CH2]CCS(C)(=O)=O | 3.929
cyano: CS(=O)(=O)CCCCCC#N | [CH2]CCS(C)(=O)=O + [CH2]CC#N | 3.936
nitro: CS(=O)(=O)CCCCC[N+](=O)[O-] | [CH2]CCS(C)(=O)=O + [CH2]C[N+](=O)[O-] | 3.958
acetoxy: CC(=O)OCCCCCS(C)(=O)=O | [CH2]COC(C)=O + [CH2]CCS(C)(=O)=O | 3.965
acetamido: CC(=O)NCCCCCS(C)(=O)=O | [CH2]CNC(C)=O + [CH2]CCS(C)(=O)=O | 3.978
methoxycarbonyl: COC(=O)CCCCCS(C)(=O)=O | [CH2]CC(=O)OC + [CH2]CCS(C)(=O)=O | 3.983
carbamoyl: CS(=O)(=O)CCCCCC(N)=O | [CH2]CCS(C)(=O)=O + [CH2]CC(N)=O | 3.997

## Deprotonation enthalpy

substituent: molecule | product | deprotonation enthalpy (eV)
nitro: CC(C)(C)N1CCC([N+](=O)[O-])C1 | CC(C)(C)N1CC[C-]([N+](=O)[O-])C1 | 15.330
formyl: CC(C)(C)N1CCC(C=O)C1 | CC(C)(C)N1CC[C-](C=O)C1 | 15.735
acetyl: CC(=O)C1CCN(C(C)(C)C)C1 | CC(=O)[C-]1CCN(C(C)(C)C)C1 | 15.843
carboxy: CC(C)(C)N1CCC(C(=O)O)C1 | CC(C)(C)N1CC[C-](C(=O)O)C1 | 15.976
methylsulfonyl: CC(C)(C)N1CCC(S(C)(=O)=O)C1 | CC(C)(C)N1CC[C-](S(C)(=O)=O)C1 | 16.025
methoxycarbonyl: COC(=O)C1CCN(C(C)(C)C)C1 | COC(=O)[C-]1CCN(C(C)(C)C)C1 | 16.035
cyano: CC(C)(C)N1CCC(C#N)C1 | CC(C)(C)N1CC[C-](C#N)C1 | 16.217
carbamoyl: CC(C)(C)N1CCC(C(N)=O)C1 | CC(C)(C)N1CC[C-](C(N)=O)C1 | 16.266